Computed electron affinities of radicals (isolated molecules, 298.15 K, from a machine-learned potential, ±0.5 kcal/mol)

radical: anion; electron affinity (kcal/mol)
CCCOC(=O)[CH]N: CCCOC(=O)[CH-]N; 23.5
CCCOC(=O)C[NH]: CCCOC(=O)C[NH-]; 25.4
COC(=O)[C](N)C(=O)OCC(C)(C)C: COC(=O)[C-](N)C(=O)OCC(C)(C)C; 39.1
COC(=O)C([NH])C(=O)OCC(C)(C)C: COC(=O)C([NH-])C(=O)OCC(C)(C)C; 34.5